Calculated addition of methanol to the carbonyl group with CO by substituent (isolated molecules, 298.15 K, ±0.6 kcal/mol):

substituent	molecule	product	reaction enthalpy (kcal/mol)
cyclobutyl	O=CCCCC1CCC1	COC(O)CCCC1CCC1	-10.5
4-(trifluoromethyl)phenyl	O=CCCCc1ccc(C(F)(F)F)cc1	COC(O)CCCc1ccc(C(F)(F)F)cc1	-11.4
isopropenyl	C=C(C)CCCC=O	C=C(C)CCCC(O)OC	-11.2
chloromethyl	O=CCCCCCl	COC(O)CCCCCl	-11.4
difluoromethyl	O=CCCCC(F)F	COC(O)CCCC(F)F	-11.0
2-furyl	O=CCCCc1ccco1	COC(O)CCCc1ccco1	-10.8
mercapto	O=CCCCS	COC(O)CCCS	-11.2
tert-butyl	CC(C)(C)CCCC=O	COC(O)CCCC(C)(C)C	-11.1